**Vibrations, computed (gas phase, harmonic)**

OC(O)(CCl)CC(F)F, C4H7ClF2O2:

Harmonic vibrations (cm^-1): 67, 82, 123, 152, 235, 262, 330, 365, 397, 426, 440, 494, 560, 567, 673, 783, 846, 890, 913, 1012, 1034, 1106, 1130, 1151, 1188, 1225, 1290, 1309, 1333, 1367, 1411, 1429, 1461, 1475, 1482, 3075, 3104, 3131, 3151, 3175, 3777, 3816
Zero-point energy: 74.7 kcal/mol
Entropy at 298.15 K (vibrations below 60 cm^-1 counted as 60): 404.3 J/(mol K)
Rotational constants (GHz): 3.557, 0.630, 0.603

O=Cc1cc(CO)c([C@H](O)C2CCCCC2)c(C(F)F)c1, C16H20F2O3:

Harmonic vibrations (cm^-1): 26, 30, 47, 65, 85, 88, 112, 132, 138, 143, 174, 178, 221, 239, 243, 264, 276, 289, 312, 322, 345, 363, 376, 391, 432, 441, 477, 483, 525, 560, 570, 592, 608, 639, 682, 754, 792, 803, 821, 842, 868, 906, 907, 915, 942, 953, 956, 982, 1004, 1021, 1041, 1056, 1058, 1060, 1070, 1077, 1096, 1102, 1124, 1128, 1154, 1169, 1209, 1219, 1234, 1239, 1244, 1271, 1292, 1297, 1306, 1311, 1319, 1336, 1344, 1369, 1379, 1387, 1392, 1396, 1398, 1413, 1420, 1421, 1433, 1452, 1481, 1486, 1491, 1493, 1498, 1510, 1511, 1538, 1633, 1658, 1758, 2927, 2994, 3000, 3014, 3020, 3023, 3026, 3054, 3063, 3071, 3076, 3076, 3081, 3088, 3100, 3160, 3174, 3210, 3820, 3840
Zero-point energy: 213.6 kcal/mol
Entropy at 298.15 K (vibrations below 60 cm^-1 counted as 60): 611.5 J/(mol K)
Rotational constants (GHz): 0.425, 0.210, 0.179

Cc1ccc(N[C@H](C=O)C(=O)O)cc1, C10H11NO3:

Harmonic vibrations (cm^-1): 29, 38, 52, 73, 91, 135, 166, 204, 256, 304, 314, 363, 381, 415, 484, 514, 570, 611, 654, 683, 708, 720, 744, 800, 817, 826, 835, 845, 900, 948, 959, 976, 1009, 1036, 1055, 1067, 1138, 1170, 1206, 1224, 1245, 1254, 1283, 1310, 1340, 1348, 1396, 1409, 1420, 1434, 1494, 1496, 1519, 1561, 1638, 1671, 1776, 1842, 3014, 3022, 3040, 3105, 3128, 3168, 3174, 3184, 3190, 3516, 3565
Zero-point energy: 124.2 kcal/mol
Entropy at 298.15 K (vibrations below 60 cm^-1 counted as 60): 484.0 J/(mol K)
Rotational constants (GHz): 1.405, 0.366, 0.316

O=C(N[C@H]1CCCC[C@H](O)C[C@@H]1C(F)(F)F)c1cccnn1, C14H18F3N3O2:

Harmonic vibrations (cm^-1): 8, 18, 29, 61, 66, 74, 105, 130, 156, 170, 201, 211, 244, 258, 275, 289, 301, 321, 330, 347, 375, 377, 410, 437, 440, 474, 491, 507, 537, 575, 579, 622, 626, 639, 691, 721, 734, 760, 774, 808, 833, 852, 859, 877, 902, 945, 974, 978, 1008, 1017, 1024, 1032, 1055, 1066, 1083, 1095, 1101, 1108, 1125, 1141, 1152, 1162, 1173, 1187, 1196, 1211, 1212, 1234, 1242, 1259, 1290, 1295, 1310, 1316, 1327, 1346, 1353, 1367, 1381, 1386, 1402, 1409, 1420, 1422, 1434, 1453, 1470, 1487, 1493, 1498, 1514, 1520, 1571, 1602, 1629, 1741, 2969, 3020, 3032, 3036, 3052, 3060, 3068, 3070, 3073, 3078, 3084, 3102, 3124, 3196, 3211, 3227, 3583, 3838
Zero-point energy: 202.3 kcal/mol
Entropy at 298.15 K (vibrations below 60 cm^-1 counted as 60): 606.5 J/(mol K)
Rotational constants (GHz): 0.475, 0.162, 0.142

O=C(N[C@H]1CCCC[C@@H](O)C[C@H]1C(F)(F)F)c1cccnn1, C14H18F3N3O2:

Harmonic vibrations (cm^-1): 19, 29, 37, 62, 69, 71, 109, 141, 159, 170, 195, 222, 237, 249, 267, 293, 302, 320, 341, 345, 377, 378, 418, 432, 449, 460, 491, 521, 531, 563, 595, 619, 636, 646, 705, 717, 737, 750, 774, 800, 826, 853, 867, 882, 894, 939, 978, 984, 1015, 1023, 1029, 1036, 1059, 1065, 1071, 1089, 1100, 1118, 1123, 1130, 1157, 1167, 1172, 1182, 1190, 1207, 1214, 1247, 1257, 1271, 1273, 1294, 1306, 1319, 1334, 1353, 1358, 1369, 1378, 1394, 1397, 1415, 1420, 1427, 1438, 1465, 1472, 1489, 1497, 1504, 1507, 1526, 1569, 1602, 1628, 1730, 3002, 3010, 3026, 3036, 3054, 3060, 3061, 3074, 3078, 3082, 3100, 3110, 3126, 3196, 3212, 3227, 3591, 3834
Zero-point energy: 202.6 kcal/mol
Entropy at 298.15 K (vibrations below 60 cm^-1 counted as 60): 605.3 J/(mol K)
Rotational constants (GHz): 0.457, 0.162, 0.147